Computed enthalpies of isomers (isolated molecules, 298.15 K)

C7H12N2O4 (±1 kJ/mol)

isomer: enthalpy above the lowest of these (kJ/mol)
NC(=O)[C@@H]1[C@@H](O)CCC[C@@H]1[N+](=O)[O-]: 16
NC(=O)[C@@H]1[C@H](O)CCC[C@@H]1[N+](=O)[O-]: 16
NC(=O)[C@H]1[C@H](O)CCC[C@@H]1[N+](=O)[O-]: 6
NC(=O)[C@@H]1[C@H](O)CCC[C@H]1[N+](=O)[O-]: 0

C9H11F3O (±1 kJ/mol)

C=C(C)/C=C\OCC(=C)C(F)(F)F: 9
C=C(C)/C=C/OCC(=C)C(F)(F)F: 0

C13H17N3O (±1.1 kJ/mol)

CNc1ccc(NC(C)=O)c(/N=C\C2CC2)c1: 9
CNc1ccc(NC(C)=O)c(/N=C/C2CC2)c1: 0

C10H15N5O3S (±1.2 kJ/mol)

NC(=O)N(Cc1nnsn1)[C@H]1CC[C@@H](C(=O)O)CC1: 2
NC(=O)N(Cc1nnsn1)[C@H]1CC[C@H](C(=O)O)CC1: 0

C13H16FOP (±1.1 kJ/mol)

C=CO[C@@H](/C=C\c1ccc(F)cc1)P(C)C: 15
C=CO[C@@H](/C=C/c1ccc(F)cc1)P(C)C: 0

C7H13ClN4O2 (±3 kJ/mol)

NC[C@@H]1C[C@@H]2[C@H]1NCN[C@]2(Cl)[N+](=O)[O-]: 224
C=CN1CN[C@@](C)(Cl)[C@]1(NN)C(=O)O: 0